A relaxed molecule, calculated positions (pm). Atoms in the order of the SMILES, hydrogens last

14
C5H5NO2S
N -248.9 138.3 26.9
C -144.1 126.7 74.2
C -11.1 106.0 131.7
C 37.8 -36.6 114.9
S 123.8 -108.7 231.2
C 3.8 -105.5 -14.3
C 54.5 -31.7 -135.8
O 115.7 71.9 -135.1
O 23.2 -98.2 -248.0
H -11.4 132.9 236.9
H 58.8 171.1 78.9
H -104.7 -113.6 -24.5
H 44.6 -206.2 -15.0
H 57.9 -46.5 -321.8

SMILES: N#CCC(=S)CC(=O)O